Distorted molecules: calculated positions (Å) and forces (eV/Å, ±0.009); atoms in the order of the SMILES, hydrogens last

CC(=O)c1ccnc(Br)n1

Energy above the relaxed shape: 0.179 eV

C1: at (2.456, -0.315, -0.406); force (-1.085, 0.336, -0.459)
C2: at (1.429, 0.724, -0.011); force (-0.741, 0.464, -0.016)
O3: at (1.692, 1.884, 0.246); force (0.080, -0.641, -0.133)
C4: at (-0.056, 0.296, 0.054); force (2.559, -0.948, -0.057)
C5: at (-1.037, 1.143, 0.421); force (0.258, 2.913, 0.384)
C6: at (-2.310, 0.671, 0.481); force (-1.060, -0.006, 0.272)
N7: at (-2.622, -0.588, 0.202); force (0.338, -0.344, -0.322)
C8: at (-1.567, -1.312, -0.136); force (0.021, -1.293, 0.132)
Br9: at (-1.901, -3.139, -0.524); force (-0.125, 0.091, -0.011)
N10: at (-0.281, -0.991, -0.181); force (-0.611, -0.087, -0.429)
H11: at (3.408, 0.151, -0.383); force (0.827, 0.346, -0.117)
H12: at (2.427, -1.137, 0.273); force (-0.074, -0.566, 0.541)
H13: at (2.224, -0.738, -1.394); force (0.062, 0.262, 0.249)
H14: at (-0.784, 2.198, 0.633); force (-0.246, -0.783, -0.108)
H15: at (-3.132, 1.294, 0.778); force (-0.204, 0.256, 0.073)

N#Cc1ccc(/C=C\C(=O)CC(=O)O)cc1

Energy above the relaxed shape: 2.583 eV

N1: at (-4.389, -1.759, -2.371); force (5.398, 3.317, 4.417)
C2: at (-3.513, -1.236, -1.643); force (-6.568, -4.562, -5.637)
C3: at (-2.572, -0.710, -0.777); force (-4.265, 5.872, 0.388)
C4: at (-2.902, 0.630, -0.289); force (4.183, -1.333, 1.318)
C5: at (-1.876, 1.227, 0.594); force (-4.878, -3.593, -4.330)
C6: at (-0.804, 0.555, 0.931); force (3.225, -3.323, 0.171)
C7: at (0.130, 1.180, 1.838); force (3.908, -0.602, -0.400)
C8: at (1.536, 1.074, 1.836); force (-3.781, -0.075, -1.321)
C9: at (2.312, 0.367, 0.804); force (2.205, -1.172, 2.062)
O10: at (3.317, -0.289, 1.189); force (-1.682, 1.196, -1.006)
C11: at (2.013, 0.474, -0.642); force (-0.523, 3.323, -0.542)
C12: at (2.020, -0.731, -1.400); force (1.296, -5.577, -4.643)
O13: at (1.316, -0.993, -2.384); force (0.985, 1.147, 2.726)
O14: at (3.087, -1.665, -1.146); force (-1.161, 3.459, 1.769)
C15: at (-0.589, -0.793, 0.422); force (1.223, 3.991, 2.758)
C16: at (-1.495, -1.327, -0.357); force (2.386, -5.976, -2.006)
H17: at (-3.753, 1.205, -0.537); force (-0.792, 0.081, -0.426)
H18: at (-2.120, 2.083, 0.997); force (-0.899, 4.567, 1.968)
H19: at (-0.299, 1.768, 2.595); force (-0.420, 0.734, 0.945)
H20: at (2.079, 1.564, 2.592); force (0.658, 0.303, 0.853)
H21: at (1.045, 0.955, -0.884); force (0.586, -0.067, 0.471)
H22: at (2.809, 1.148, -1.122); force (-0.878, -0.836, 0.782)
H23: at (3.550, -1.195, -0.356); force (-0.540, -1.520, -1.263)
H24: at (0.287, -1.269, 0.754); force (0.792, -0.890, 0.222)
H25: at (-1.275, -2.367, -0.785); force (-0.458, 1.535, 0.722)

CSCC=O

Energy above the relaxed shape: 0.161 eV

C1: at (0.290, 1.507, 0.631); force (-1.075, 0.244, 0.339)
S2: at (0.892, -0.109, 1.153); force (0.011, 0.013, -0.108)
C3: at (-0.266, -1.164, 0.266); force (-2.554, 1.617, -0.201)
C4: at (-0.019, -1.015, -1.215); force (-0.121, 0.123, 0.463)
O5: at (-0.689, -0.339, -1.961); force (0.146, -0.204, 0.225)
H6: at (0.962, 2.213, 1.114); force (0.057, 0.100, -0.194)
H7: at (-0.746, 1.704, 1.044); force (1.122, -0.338, -0.619)
H8: at (0.305, 1.625, -0.465); force (-0.016, -0.021, 0.559)
H9: at (-1.361, -0.831, 0.468); force (1.790, -0.558, -0.147)
H10: at (-0.125, -2.161, 0.610); force (0.207, -0.806, 0.190)
H11: at (0.888, -1.525, -1.529); force (0.432, -0.168, -0.508)

NC(=O)[C@H](C=O)CC(F)(F)F

Energy above the relaxed shape: 1.294 eV

N1: at (1.343, -2.056, 0.418); force (0.500, -9.311, 6.786)
C2: at (0.335, -1.409, 0.840); force (-2.585, 3.639, -0.634)
O3: at (-0.444, -1.617, 1.748); force (0.410, -0.590, 0.156)
C4: at (0.158, -0.214, -0.116); force (-0.664, 0.804, -0.023)
C5: at (1.442, 0.590, -0.198); force (-0.107, 0.044, 0.004)
O6: at (2.460, 0.153, -0.678); force (0.084, 0.092, -0.037)
C7: at (-1.041, 0.619, 0.304); force (0.029, 0.115, -0.137)
C8: at (-1.560, 1.470, -0.821); force (-0.018, -0.002, 0.084)
F9: at (-0.613, 2.294, -1.305); force (-0.012, -0.004, -0.009)
F10: at (-2.582, 2.232, -0.428); force (-0.011, 0.016, -0.019)
F11: at (-1.985, 0.726, -1.850); force (-0.001, 0.008, -0.013)
H12: at (2.084, -1.895, -0.108); force (3.352, 1.947, -3.211)
H13: at (1.591, -2.954, 1.180); force (-0.943, 3.230, -2.996)
H14: at (-0.001, -0.642, -1.109); force (-0.029, 0.009, 0.043)
H15: at (1.411, 1.607, 0.225); force (0.001, 0.002, 0.010)
H16: at (-1.846, -0.030, 0.637); force (-0.004, -0.013, -0.001)
H17: at (-0.791, 1.277, 1.135); force (-0.005, 0.013, 0.000)

C[C@H](CS)OC(=O)C[SiH3]

Energy above the relaxed shape: 7.256 eV

C1: at (0.057, -2.366, -0.116); force (-4.593, 19.300, -7.854)
C2: at (0.149, -1.221, 0.867); force (-1.018, -1.455, 0.021)
C3: at (-0.886, -1.469, 1.838); force (6.905, -2.592, 6.178)
S4: at (-0.697, -0.364, 3.272); force (0.922, -0.969, 2.315)
O5: at (-0.059, 0.200, 0.378); force (-5.476, -6.733, 2.989)
C6: at (0.941, 0.684, -0.084); force (7.406, 5.642, -2.923)
O7: at (2.084, 0.171, -0.228); force (-2.874, 0.939, 0.112)
C8: at (0.607, 2.202, -0.417); force (5.326, -5.376, -5.798)
Si9: at (-0.003, 1.990, -2.562); force (-6.197, 0.941, 9.178)
H10: at (-1.080, -2.187, -0.567); force (2.977, -0.966, 0.533)
H11: at (0.219, -3.186, 0.050); force (3.127, -15.298, 4.226)
H12: at (0.847, -1.907, -0.829); force (-1.403, -1.591, -0.006)
H13: at (1.102, -1.317, 1.293); force (1.256, 0.727, 0.815)
H14: at (-1.792, -1.278, 1.740); force (-8.079, 0.751, -2.676)
H15: at (-0.751, -2.540, 2.462); force (-0.324, 2.634, -2.179)
H16: at (-0.972, 0.796, 2.790); force (-0.423, 1.219, -1.012)
H17: at (1.612, 2.608, -0.556); force (-0.640, 0.905, 0.497)
H18: at (-0.177, 2.618, 0.000); force (-3.420, 2.185, 2.396)
H19: at (-1.331, 1.185, -2.437); force (1.050, 0.695, -0.376)
H20: at (0.807, 1.502, -3.313); force (6.166, -3.873, -5.494)
H21: at (-0.154, 3.316, -2.759); force (-0.688, 2.918, -0.941)

C=C/C=C\C(=O)CC(=O)O

Energy above the relaxed shape: 8.495 eV

C1: at (-0.229, 2.197, 3.187); force (-1.461, -0.578, -3.882)
C2: at (-0.289, 1.431, 2.022); force (1.765, 0.746, -0.350)
C3: at (0.832, 0.342, 1.617); force (-7.935, 15.744, 10.194)
C4: at (0.879, -0.398, 0.781); force (-1.118, -13.056, -21.077)
C5: at (-0.041, -0.149, -0.582); force (14.287, -11.848, 1.892)
O6: at (-0.986, 0.329, -0.714); force (-15.111, 9.675, -1.508)
C7: at (0.256, -1.357, -1.717); force (3.253, -0.590, 2.702)
C8: at (-0.715, -1.487, -2.798); force (1.210, -2.237, -8.656)
O9: at (-0.469, -2.297, -3.762); force (-0.094, 0.735, 3.971)
O10: at (-1.627, -0.614, -3.222); force (0.370, 3.721, 6.583)
H11: at (0.623, 2.012, 3.849); force (-0.767, 0.653, 0.306)
H12: at (-1.059, 3.033, 3.085); force (2.147, -1.639, 1.405)
H13: at (-0.994, 1.706, 1.234); force (0.016, -0.266, 0.514)
H14: at (1.260, 0.275, 2.402); force (6.189, -1.261, 9.710)
H15: at (1.305, -1.307, 0.337); force (1.145, 0.374, 1.857)
H16: at (1.429, -1.270, -2.059); force (-3.162, -0.343, 0.277)
H17: at (0.166, -2.424, -1.229); force (0.489, 2.094, -0.284)
H18: at (-1.544, 0.074, -2.273); force (-1.221, -1.925, -3.654)